Reaction energies, computed (isolated molecules, 298.15 K, ±0.7 kcal/mol)

reaction,type,reaction enthalpy (kcal/mol),Gibbs energy of reaction (kcal/mol)
N#Cc1ccccc1C(N)=O + O[N+](=O)[O-] = N#Cc1cc([N+](=O)[O-])ccc1C(N)=O + O,nitration of the aromatic ring with nitric acid,-26.9,-25.5
N#Cc1ccccc1C1CC1 + O = NC(=O)c1ccccc1C1CC1,addition of water to the C≡N bond,-15.1,-3.5
N#Cc1ccccc1Cc1ccccc1 + C = Cc1ccccc1 + Cc1ccccc1C#N,exchange of groups with methane,2.5,-1.2
N#Cc1ccccc1F + C = C#N + Cc1ccccc1F,exchange of groups with methane,6.0,5.2